# Computed bonds broken and formed (gas phase, 298.15 K, bond dissociation enthalpies in kcal/mol, ±0.7 kcal/mol)

C=Cn1c(OC)cc(N(O)C(F)F)c1C(F)(F)F + chlorine (ClCl) → C=Cn1c(OCCl)cc(N(O)C(F)F)c1C(F)(F)F + hydrogen chloride (Cl)
Broken: C-H in C=Cn1c(OC)cc(N(O)C(F)F)c1C(F)(F)F 99.4, Cl-Cl in chlorine (ClCl) 57.8
Formed: C-Cl in C=Cn1c(OCCl)cc(N(O)C(F)F)c1C(F)(F)F 82.9, H-Cl in hydrogen chloride (Cl) 103.0
ΔH = 157.2 - 185.9 = -28.7 kcal/mol